Computed conformers (isolated molecules, atoms numbered as in the SMILES, hydrogens last, from a machine-learned potential, ±0.1 kcal/mol):

CC(=O)NNC(=S)NC(F)(F)F

conformer	shape	relative energy (kcal/mol)
1	C1-C2-N4-N5 -175°; C2-N4-N5-C6 164°; N4-N5-C6-S7 0°; N5-C6-N8-C9 -30°; C6-N8-C9-F10 -53°	0.00
2	C1-C2-N4-N5 20°; C2-N4-N5-C6 82°; N4-N5-C6-S7 -2°; N5-C6-N8-C9 31°; C6-N8-C9-F10 -70°	2.14
3	C1-C2-N4-N5 -18°; C2-N4-N5-C6 95°; N4-N5-C6-S7 -168°; N5-C6-N8-C9 177°; C6-N8-C9-F10 -61°	2.86
4	C1-C2-N4-N5 -166°; C2-N4-N5-C6 -97°; N4-N5-C6-S7 163°; N5-C6-N8-C9 -180°; C6-N8-C9-F10 -179°	3.26
5	C1-C2-N4-N5 174°; C2-N4-N5-C6 -146°; N4-N5-C6-S7 -7°; N5-C6-N8-C9 172°; C6-N8-C9-F10 -176°	3.31

C[C@]1(Cl)CCC[C@H](/C=C/C(F)(F)F)C1

conformer	shape	relative energy (kcal/mol)
1	C6-C7-C8-C9 120°; C8-C9-C10-F11 -121°; C1 on C2 equatorial; Cl3 on C2 axial; C8 on C7 equatorial	0.00
2	C6-C7-C8-C9 -121°; C8-C9-C10-F11 0°; C1 on C2 equatorial; Cl3 on C2 axial; C8 on C7 equatorial	0.26
3	C6-C7-C8-C9 10°; C8-C9-C10-F11 -125°; C1 on C2 axial; Cl3 on C2 equatorial; C8 on C7 axial	3.65
4	C6-C7-C8-C9 134°; C8-C9-C10-F11 -121°; C1 on C2 axial; Cl3 on C2 equatorial; C8 on C7 axial	4.68
5	C6-C7-C8-C9 -157°; C8-C9-C10-F11 -120°; C1 on C2 axial; Cl3 on C2 equatorial; C8 on C7 axial	5.10

C[C@]1(Cl)CCC[C@H](/C=C\C(F)(F)F)C1

conformer	shape	relative energy (kcal/mol)
1	C6-C7-C8-C9 123°; C8-C9-C10-F11 177°; C1 on C2 equatorial; Cl3 on C2 axial; C8 on C7 equatorial	0.00
2	C6-C7-C8-C9 108°; C8-C9-C10-F11 -56°; C1 on C2 equatorial; Cl3 on C2 axial; C8 on C7 equatorial	0.05
3	C6-C7-C8-C9 -85°; C8-C9-C10-F11 163°; C1 on C2 equatorial; Cl3 on C2 axial; C8 on C7 equatorial	3.27
4	C6-C7-C8-C9 -42°; C8-C9-C10-F11 -44°; C1 on C2 equatorial; Cl3 on C2 axial; C8 on C7 equatorial	3.28

C[C@]1(Cl)CCC[C@@H](/C=C/C(F)(F)F)C1

conformer	shape	relative energy (kcal/mol)
1	C6-C7-C8-C9 -14°; C8-C9-C10-F11 -116°; C1 on C2 equatorial; Cl3 on C2 axial; C8 on C7 axial	0.00
2	C6-C7-C8-C9 -126°; C8-C9-C10-F11 -1°; C1 on C2 equatorial; Cl3 on C2 axial; C8 on C7 axial	0.03
3	C6-C7-C8-C9 -117°; C8-C9-C10-F11 -1°	3.40
4	C6-C7-C8-C9 -121°; C8-C9-C10-F11 -121°	3.62
5	C6-C7-C8-C9 125°; C8-C9-C10-F11 -121°	4.29